## Calculated bonds broken and formed (gas phase, 298.15 K, bond dissociation enthalpies in kcal/mol, ±0.6 kcal/mol)

COc1cccc(S(=O)(=O)NCC(C)=O)c1 + hydrogen peroxide (OO) → methanol (CO) + COc1cccc(S(=O)(=O)NCC(=O)O)c1
Broken: C-C in COc1cccc(S(=O)(=O)NCC(C)=O)c1 87.3, O-O in hydrogen peroxide (OO) 50.1
Formed: C-O in methanol (CO) 91.8, C-O in COc1cccc(S(=O)(=O)NCC(=O)O)c1 110.3
ΔH = 137.4 - 202.1 = -64.7 kcal/mol

COc1cccc(S(=O)(=O)NCC(C)C)c1 + methane (C) → COc1cccc(S(C)(=O)=O)c1 + CC(C)CN
Broken: S-N in COc1cccc(S(=O)(=O)NCC(C)C)c1 74.3, C-H in methane (C) 104.7
Formed: S-C in COc1cccc(S(C)(=O)=O)c1 71.7, N-H in CC(C)CN 99.1
ΔH = 179.0 - 170.8 = 8.2 kcal/mol

COc1cccc(S(=O)(=O)NCC(N)=O)c1 + hydrogen ([H][H]) → methanol (CO) + NC(=O)CNS(=O)(=O)c1ccccc1
Broken: O-C in COc1cccc(S(=O)(=O)NCC(N)=O)c1 103.3, H-H in hydrogen ([H][H]) 104.1
Formed: O-H in methanol (CO) 104.7, C-H in NC(=O)CNS(=O)(=O)c1ccccc1 113.0
ΔH = 207.4 - 217.7 = -10.3 kcal/mol

COc1cccc(S(=O)(=O)NCC=O)c1 + hydrogen chloride (Cl) → COc1cccc(S(=O)(=O)NC(Cl)C=O)c1 + hydrogen ([H][H])
Broken: C-H in COc1cccc(S(=O)(=O)NCC=O)c1 80.3, Cl-H in hydrogen chloride (Cl) 103.0
Formed: C-Cl in COc1cccc(S(=O)(=O)NC(Cl)C=O)c1 62.9, H-H in hydrogen ([H][H]) 104.1
ΔH = 183.3 - 167.0 = 16.3 kcal/mol

COc1cccc(S(=O)(=O)NCN(C)C)c1 + water (O) → COc1cccc(S(=O)(=O)O)c1 + CN(C)CN
Broken: S-N in COc1cccc(S(=O)(=O)NCN(C)C)c1 74.5, O-H in water (O) 118.6
Formed: S-O in COc1cccc(S(=O)(=O)O)c1 88.7, N-H in CN(C)CN 100.5
ΔH = 193.1 - 189.2 = 3.9 kcal/mol